Effects of one substituent (calculated, gas phase, 298.15 K, machine-learned potential, ±0.5 kcal/mol)

Bond dissociation enthalpy:

substituent	molecule	product	bond dissociation enthalpy (kcal/mol)
dimethylamino	CN(C)C1CN(S(C)(=O)=O)CCO1	CN(C)C1[CH]N(S(C)(=O)=O)CCO1 + [H]	93.0
methylthio	CSC1CN(S(C)(=O)=O)CCO1	CSC1[CH]N(S(C)(=O)=O)CCO1 + [H]	93.6
benzyl	CS(=O)(=O)N1CCOC(Cc2ccccc2)C1	CS(=O)(=O)N1[CH]C(Cc2ccccc2)OCC1 + [H]	95.1
acetoxy	CC(=O)OC1CN(S(C)(=O)=O)CCO1	CC(=O)OC1[CH]N(S(C)(=O)=O)CCO1 + [H]	95.2
cyano	CS(=O)(=O)N1CCOC(C#N)C1	CS(=O)(=O)N1[CH]C(C#N)OCC1 + [H]	95.3
hydroxymethyl	CS(=O)(=O)N1CCOC(CO)C1	CS(=O)(=O)N1[CH]C(CO)OCC1 + [H]	95.5
H	CS(=O)(=O)N1CCOCC1	CS(=O)(=O)N1[CH]COCC1 + [H]	95.5
acetyl	CC(=O)C1CN(S(C)(=O)=O)CCO1	CC(=O)C1[CH]N(S(C)(=O)=O)CCO1 + [H]	95.6
methyl	CC1CN(S(C)(=O)=O)CCO1	CC1[CH]N(S(C)(=O)=O)CCO1 + [H]	95.7
trifluoromethyl	CS(=O)(=O)N1CCOC(C(F)(F)F)C1	CS(=O)(=O)N1[CH]C(C(F)(F)F)OCC1 + [H]	95.7
carbamoyl	CS(=O)(=O)N1CCOC(C(N)=O)C1	CS(=O)(=O)N1[CH]C(C(N)=O)OCC1 + [H]	95.7
acetamido	CC(=O)NC1CN(S(C)(=O)=O)CCO1	CC(=O)NC1[CH]N(S(C)(=O)=O)CCO1 + [H]	95.9
aminomethyl	CS(=O)(=O)N1CCOC(CN)C1	CS(=O)(=O)N1[CH]C(CN)OCC1 + [H]	96.0
ethyl	CCC1CN(S(C)(=O)=O)CCO1	CCC1[CH]N(S(C)(=O)=O)CCO1 + [H]	96.0
vinyl	C=CC1CN(S(C)(=O)=O)CCO1	C=CC1[CH]N(S(C)(=O)=O)CCO1 + [H]	96.2
phenyl	CS(=O)(=O)N1CCOC(c2ccccc2)C1	CS(=O)(=O)N1[CH]C(c2ccccc2)OCC1 + [H]	96.2
ethynyl	C#CC1CN(S(C)(=O)=O)CCO1	C#CC1[CH]N(S(C)(=O)=O)CCO1 + [H]	96.2
carboxy	CS(=O)(=O)N1CCOC(C(=O)O)C1	CS(=O)(=O)N1[CH]C(C(=O)O)OCC1 + [H]	96.4
methoxy	COC1CN(S(C)(=O)=O)CCO1	COC1[CH]N(S(C)(=O)=O)CCO1 + [H]	96.6
amino	CS(=O)(=O)N1CCOC(N)C1	CS(=O)(=O)N1[CH]C(N)OCC1 + [H]	97.6

substituent	molecule	product	bond dissociation enthalpy (kcal/mol)
4-chlorophenyl	O=C(Cc1ccc(Cl)cc1)SCCl	O=C([CH]c1ccc(Cl)cc1)SCCl + [H]	83.0
4-fluorophenyl	O=C(Cc1ccc(F)cc1)SCCl	O=C([CH]c1ccc(F)cc1)SCCl + [H]	83.0
acetyl	CC(=O)CC(=O)SCCl	CC(=O)[CH]C(=O)SCCl + [H]	91.8
carboxy	O=C(O)CC(=O)SCCl	O=C(O)[CH]C(=O)SCCl + [H]	91.9
allyl	C=CCCC(=O)SCCl	C=CC[CH]C(=O)SCCl + [H]	92.1
fluoro	O=C(CF)SCCl	O=C([CH]F)SCCl + [H]	92.7
trimethylsilyl	C[Si](C)(C)CC(=O)SCCl	C[Si](C)(C)[CH]C(=O)SCCl + [H]	96.1
H	CC(=O)SCCl	[CH2]C(=O)SCCl + [H]	97.2
difluoromethyl	O=C(CC(F)F)SCCl	O=C([CH]C(F)F)SCCl + [H]	97.3

Deprotonation enthalpy:

substituent	molecule	product	deprotonation enthalpy (kcal/mol)
formyl	O=CCC(=O)Nc1ccccc1	O=C[CH-]C(=O)Nc1ccccc1	329.6
carboxy	O=C(O)CC(=O)Nc1ccccc1	O=C(O)[CH-]C(=O)Nc1ccccc1	334.2
cyano	N#CCC(=O)Nc1ccccc1	N#C[CH-]C(=O)Nc1ccccc1	336.8
methoxycarbonyl	COC(=O)CC(=O)Nc1ccccc1	COC(=O)[CH-]C(=O)Nc1ccccc1	337.3
methylsulfonyl	CS(=O)(=O)CC(=O)Nc1ccccc1	CS(=O)(=O)[CH-]C(=O)Nc1ccccc1	337.3
carbamoyl	NC(=O)CC(=O)Nc1ccccc1	NC(=O)[CH-]C(=O)Nc1ccccc1	345.3
ethynyl	C#CCC(=O)Nc1ccccc1	C#C[CH-]C(=O)Nc1ccccc1	348.3
vinyl	C=CCC(=O)Nc1ccccc1	C=C[CH-]C(=O)Nc1ccccc1	352.7
phenyl	O=C(Cc1ccccc1)Nc1ccccc1	O=C([CH-]c1ccccc1)Nc1ccccc1	353.4
acetamido	CC(=O)NCC(=O)Nc1ccccc1	CC(=O)N[CH-]C(=O)Nc1ccccc1	357.4
chloro	O=C(CCl)Nc1ccccc1	O=C([CH-]Cl)Nc1ccccc1	358.9
benzyl	O=C(CCc1ccccc1)Nc1ccccc1	O=C([CH-]Cc1ccccc1)Nc1ccccc1	362.7
tert-butyl	CC(C)(C)CC(=O)Nc1ccccc1	CC(C)(C)[CH-]C(=O)Nc1ccccc1	364.6
aminomethyl	NCCC(=O)Nc1ccccc1	NC[CH-]C(=O)Nc1ccccc1	364.7
hydroxy	O=C(CO)Nc1ccccc1	O=C([CH-]O)Nc1ccccc1	365.6
isopropyl	CC(C)CC(=O)Nc1ccccc1	CC(C)[CH-]C(=O)Nc1ccccc1	365.9
fluoro	O=C(CF)Nc1ccccc1	O=C([CH-]F)Nc1ccccc1	367.4
methyl	CCC(=O)Nc1ccccc1	C[CH-]C(=O)Nc1ccccc1	367.7
methoxy	COCC(=O)Nc1ccccc1	CO[CH-]C(=O)Nc1ccccc1	368.6
amino	NCC(=O)Nc1ccccc1	N[CH-]C(=O)Nc1ccccc1	368.8